Computed interaction energies (gas phase, molecules kept rigid in the shapes that they have in contact, zero with the same shapes far apart, ±0.1 kcal/mol)

**O=C1OC[C@@H]1S and O, S···O**

distance (Å),interaction energy (kcal/mol)
2.94,-5.7
3.14,-8.2
3.34,-8.8
3.54,-8.4
3.74,-7.6
4.04,-6.1
4.34,-4.8
4.84,-3.0
5.34,-1.9
6.34,-0.8
7.34,-0.4
9.34,-0.1

**C=CC(=O)CO and CS, C···S**

distance (Å),interaction energy (kcal/mol)
3.08,-2.1
3.28,-4.1
3.48,-4.6
3.68,-4.3
3.88,-3.8
4.18,-2.9
4.48,-2.2
4.98,-1.4
5.48,-0.9
6.48,-0.4
7.48,-0.2
9.48,-0.1